**Calculated conformers (isolated molecules, atoms numbered as in the SMILES, hydrogens last, ±0.1 kcal/mol)**

**CO/C(CN)=N\Cc1ccc(C#N)cc1**

{"conformer": "1", "shape": "C1-O2-C3-C4 -2°; O2-C3-C4-N5 180°; C3-C4-N5-H21 56°; C3-N6-C7-C8 -178°; N6-C7-C8-C9 -7°", "delta_e_kcal_per_mol": 0.00}
{"conformer": "2", "shape": "C1-O2-C3-C4 -9°; O2-C3-C4-N5 -70°; C3-C4-N5-H21 -65°; C3-N6-C7-C8 -177°; N6-C7-C8-C9 -171°", "delta_e_kcal_per_mol": 0.23}
{"conformer": "3", "shape": "C1-O2-C3-C4 -2°; O2-C3-C4-N5 -179°; C3-C4-N5-H21 59°; C3-N6-C7-C8 84°; N6-C7-C8-C9 64°", "delta_e_kcal_per_mol": 0.55}
{"conformer": "4", "shape": "C1-O2-C3-C4 8°; O2-C3-C4-N5 70°; C3-C4-N5-H21 -178°; C3-N6-C7-C8 81°; N6-C7-C8-C9 63°", "delta_e_kcal_per_mol": 0.84}

**C[C@@H](C[P@](C)c1cnnc(C#N)c1)c1cccc2nc[nH]c12**

{"conformer": "1", "shape": "C1-C2-C3-P4 -175°; C2-C3-P4-C5 36°; C3-P4-C6-C7 -72°; C1-C2-C14-C15 114°", "delta_e_kcal_per_mol": 0.00}
{"conformer": "2", "shape": "C1-C2-C3-P4 -175°; C2-C3-P4-C5 36°; C3-P4-C6-C7 117°; C1-C2-C14-C15 114°", "delta_e_kcal_per_mol": 0.34}
{"conformer": "3", "shape": "C1-C2-C3-P4 68°; C2-C3-P4-C5 -178°; C3-P4-C6-C7 31°; C1-C2-C14-C15 144°", "delta_e_kcal_per_mol": 1.12}
{"conformer": "4", "shape": "C1-C2-C3-P4 -174°; C2-C3-P4-C5 -88°; C3-P4-C6-C7 106°; C1-C2-C14-C15 122°", "delta_e_kcal_per_mol": 2.42}

**C[C@@H](C[C@@H]1CO1)OC(=O)CC1CC1**

{"conformer": "1", "shape": "C1-C2-C3-C4 -176°; C2-C3-C4-C5 -95°; C1-C2-O7-C8 85°; C2-O7-C8-O9 -1°; O7-C8-C10-C11 -60°", "delta_e_kcal_per_mol": 0.00}
{"conformer": "2", "shape": "C1-C2-C3-C4 -70°; C2-C3-C4-C5 149°; C1-C2-O7-C8 155°; C2-O7-C8-O9 1°; O7-C8-C10-C11 -176°", "delta_e_kcal_per_mol": 0.06}
{"conformer": "3", "shape": "C1-C2-C3-C4 -68°; C2-C3-C4-C5 149°; C1-C2-O7-C8 158°; C2-O7-C8-O9 0°; O7-C8-C10-C11 173°", "delta_e_kcal_per_mol": 0.07}
{"conformer": "4", "shape": "C1-C2-C3-C4 73°; C2-C3-C4-C5 151°; C1-C2-O7-C8 166°; C2-O7-C8-O9 -9°; O7-C8-C10-C11 -173°", "delta_e_kcal_per_mol": 0.14}
{"conformer": "5", "shape": "C1-C2-C3-C4 -67°; C2-C3-C4-C5 151°; C1-C2-O7-C8 81°; C2-O7-C8-O9 3°; O7-C8-C10-C11 -164°", "delta_e_kcal_per_mol": 0.44}

**CC(C)[C@@H]1CCCNC[C@@H]1OCN1CCCC[C@H]1[N+](=O)[O-]**

{"conformer": "1", "shape": "C1-C2-C4-C5 -152°; C9-C10-O11-C12 101°; C10-O11-C12-N13 67°; O11-C12-N13-C14 73°; C17-C18-N19-O20 124°; C12 on N13 equatorial; N19 on C18 axial", "delta_e_kcal_per_mol": 0.00}
{"conformer": "2", "shape": "C1-C2-C4-C5 -81°; C9-C10-O11-C12 113°; C10-O11-C12-N13 -69°; O11-C12-N13-C14 153°; C17-C18-N19-O20 114°; C12 on N13 equatorial; N19 on C18 axial", "delta_e_kcal_per_mol": 0.30}
{"conformer": "3", "shape": "C1-C2-C4-C5 -171°; C9-C10-O11-C12 160°; C10-O11-C12-N13 -163°; O11-C12-N13-C14 80°; C17-C18-N19-O20 -57°; C12 on N13 equatorial; N19 on C18 axial", "delta_e_kcal_per_mol": 0.39}
{"conformer": "4", "shape": "C1-C2-C4-C5 172°; C9-C10-O11-C12 80°; C10-O11-C12-N13 -168°; O11-C12-N13-C14 77°; C17-C18-N19-O20 -56°; C12 on N13 equatorial; N19 on C18 axial", "delta_e_kcal_per_mol": 0.84}
{"conformer": "5", "shape": "C1-C2-C4-C5 -59°; C9-C10-O11-C12 96°; C10-O11-C12-N13 -176°; O11-C12-N13-C14 74°; C17-C18-N19-O20 -69°; C12 on N13 axial; N19 on C18 axial", "delta_e_kcal_per_mol": 3.22}

**CC(C)[C@@H]1CCCNC[C@H]1OCN1CCCC[C@@H]1[N+](=O)[O-]**

{"conformer": "1", "shape": "C1-C2-C4-C5 68°; C9-C10-O11-C12 -86°; C10-O11-C12-N13 178°; O11-C12-N13-C14 -70°; C17-C18-N19-O20 94°; C12 on N13 equatorial; N19 on C18 equatorial", "delta_e_kcal_per_mol": 0.00}
{"conformer": "2", "shape": "C1-C2-C4-C5 -178°; C9-C10-O11-C12 -138°; C10-O11-C12-N13 -75°; O11-C12-N13-C14 -72°; C17-C18-N19-O20 75°", "delta_e_kcal_per_mol": 0.35}
{"conformer": "3", "shape": "C1-C2-C4-C5 -49°; C9-C10-O11-C12 -155°; C10-O11-C12-N13 -148°; O11-C12-N13-C14 -162°; C17-C18-N19-O20 63°", "delta_e_kcal_per_mol": 1.03}
{"conformer": "4", "shape": "C1-C2-C4-C5 -44°; C9-C10-O11-C12 -81°; C10-O11-C12-N13 -78°; O11-C12-N13-C14 -67°; C17-C18-N19-O20 -45°", "delta_e_kcal_per_mol": 1.09}
{"conformer": "5", "shape": "C1-C2-C4-C5 58°; C9-C10-O11-C12 -82°; C10-O11-C12-N13 176°; O11-C12-N13-C14 -71°; C17-C18-N19-O20 17°", "delta_e_kcal_per_mol": 1.25}